## Calculated bonds broken and formed (isolated molecules, 298.15 K, bond dissociation enthalpies in kJ/mol, from a machine-learned potential, ±2 kJ/mol)

N#CCCCCCCl + hydrogen fluoride, F → FCCCCCl + acetonitrile, CC#N: ΔH 41.6 kJ/mol
  broken: C-C in N#CCCCCCCl 348.5, F-H in hydrogen fluoride, F 570.3
  formed: C-F in FCCCCCl 474.1, C-H in acetonitrile, CC#N 403.1

CCSCc1ccc([N+](=O)[O-])cc1 + hydrogen chloride, Cl → O=[N+]([O-])c1ccc(CCl)cc1 + CCS: ΔH 31.8 kJ/mol
  broken: C-S in CCSCc1ccc([N+](=O)[O-])cc1 257.8, Cl-H in hydrogen chloride, Cl 431.1
  formed: C-Cl in O=[N+]([O-])c1ccc(CCl)cc1 293.2, S-H in CCS 363.9

C=Cc1cnc(C2CC2)cn1 + chlorine, ClCl → C=Cc1ncc(C2CC2)nc1Cl + hydrogen chloride, Cl: ΔH -125.4 kJ/mol
  broken: C-H in C=Cc1cnc(C2CC2)cn1 444.8, Cl-Cl in chlorine, ClCl 242.0
  formed: C-Cl in C=Cc1ncc(C2CC2)nc1Cl 381.1, H-Cl in hydrogen chloride, Cl 431.1